## Enthalpies of isomers (computed, gas phase, 298.15 K)

### C8H12OS (±0.009 eV)

isomer,enthalpy above the lowest of these (eV)
S[C@H]1CCC=C[C@@H]1[C@@H]1CO1,0.000
S[C@H]1CCC=C[C@@H]1[C@H]1CO1,0.004
S[C@H]1CCC=C[C@H]1[C@@H]1CO1,0.030
S[C@H]1CCC=C[C@H]1[C@H]1CO1,0.034

### C10H12ClFN6O (±0.013 eV)

isomer,enthalpy above the lowest of these (eV)
CC(C)(CF)Cc1nn[nH]c1/N=C/c1nnoc1Cl,0.000
CC(C)(CF)Cc1nn[nH]c1/N=C\c1nnoc1Cl,0.163

### C8H8N2O2 (±0.02 eV)

isomer,enthalpy above the lowest of these (eV)
CC(=O)c1cccc(C(N)=O)n1,0.000
CC(=O)c1ccc(C(N)=O)nc1,0.081
CC(=O)Nc1cccc(C=O)n1,0.337
CC(=O)Nc1ccncc1C=O,0.378
CC(=O)c1cnccc1C(N)=O,0.450
CC(=O)c1ccncc1C(N)=O,0.477
CC(=O)Nc1cnccc1C=O,0.578
O=[N+]([O-])c1cccc(C2CC2)n1,4.277
O=[N+]([O-])c1ccc(C2CC2)nc1,4.293
O=[N+]([O-])c1cncc(C2CC2)c1,4.456
O=[N+]([O-])c1cnccc1C1CC1,4.569
O=[N+]([O-])c1ccncc1C1CC1,4.590

### C9H10O2Si (±0.02 eV)

isomer,enthalpy above the lowest of these (eV)
O=C(O)c1cccc(/C=C/[SiH3])c1,0.000
O=C([SiH3])C(=O)Cc1ccccc1,0.921